## Calculated conformers of O=[N+]([O-])/C=C\C=C/c1ccc(F)cc1 (isolated molecules, atoms numbered as in the SMILES, hydrogens last, ±0.4 kJ/mol)

conformer	shape	energy above the lowest (kJ/mol)
1	O1-N2-C4-C5 7°; C4-C5-C6-C7 -171°; C6-C7-C8-C9 40°	0.00
2	O1-N2-C4-C5 40°; C4-C5-C6-C7 49°; C6-C7-C8-C9 -133°	21.64